Acidities of COC(=O)C1CCC(OC)C1 (calculated, gas phase, 298.15 K, ±0.02 eV)

| ion formed | atom | deprotonation enthalpy (eV) |
| --- | --- | --- |
| COC(=O)[C-]1CCC(OC)C1 | C | 16.031 |